Computed conformers (gas phase, atoms numbered as in the SMILES, hydrogens last, machine-learned potential, ±0.004 eV):

**C#CC[C@@H]1COC(=O)[C@H]1CF**

conformer: shape | ΔE (eV)
1: C2-C3-C4-C5 60°; C7-C9-C10-F11 -180° | 0.000
2: C2-C3-C4-C5 -60°; C7-C9-C10-F11 67° | 0.041
3: C2-C3-C4-C5 -179°; C7-C9-C10-F11 66° | 0.045
4: C2-C3-C4-C5 60°; C7-C9-C10-F11 64° | 0.062
5: C2-C3-C4-C5 177°; C7-C9-C10-F11 180° | 0.086

**C#CC[C@@H]1COC(=O)[C@H]1CN**

1: C2-C3-C4-C5 -60°; C7-C9-C10-N11 56°; C9-C10-N11-H21 -76° | 0.000
2: C2-C3-C4-C5 63°; C7-C9-C10-N11 -179°; C9-C10-N11-H21 67° | 0.021
3: C2-C3-C4-C5 60°; C7-C9-C10-N11 -71°; C9-C10-N11-H21 63° | 0.024
4: C2-C3-C4-C5 -62°; C7-C9-C10-N11 -72°; C9-C10-N11-H21 63° | 0.024
5: C2-C3-C4-C5 -59°; C7-C9-C10-N11 -176°; C9-C10-N11-H21 -170° | 0.050

**C#CC[C@@H]1COC(=O)[C@H]1COC**

1: C2-C3-C4-C5 60°; C7-C9-C10-O11 179°; C9-C10-O11-C12 177° | 0.000
2: C2-C3-C4-C5 62°; C7-C9-C10-O11 69°; C9-C10-O11-C12 -170° | 0.005
3: C2-C3-C4-C5 177°; C7-C9-C10-O11 64°; C9-C10-O11-C12 -174° | 0.017
4: C2-C3-C4-C5 -60°; C7-C9-C10-O11 68°; C9-C10-O11-C12 -171° | 0.034
5: C2-C3-C4-C5 -178°; C7-C9-C10-O11 67°; C9-C10-O11-C12 -174° | 0.047

**C#CC[C@@H]1COC(=O)[C@@H]1Cc1ccccc1**

1: C2-C3-C4-C5 -65°; C7-C9-C10-C11 178°; C9-C10-C11-C12 120° | 0.000
2: C2-C3-C4-C5 58°; C7-C9-C10-C11 177°; C9-C10-C11-C12 125° | 0.027
3: C2-C3-C4-C5 179°; C7-C9-C10-C11 -59°; C9-C10-C11-C12 68° | 0.037
4: C2-C3-C4-C5 -64°; C7-C9-C10-C11 -58°; C9-C10-C11-C12 68° | 0.062
5: C2-C3-C4-C5 -67°; C7-C9-C10-C11 86°; C9-C10-C11-C12 89° | 0.067

**C#CC[C@@H]1COC(=O)[C@@H]1NC(C)=O**

1: C2-C3-C4-C5 -64°; C7-C9-N10-C11 173°; C9-N10-C11-C12 -171° | 0.000
2: C2-C3-C4-C5 -63°; C7-C9-N10-C11 174°; C9-N10-C11-C12 -175° | 0.003
3: C2-C3-C4-C5 57°; C7-C9-N10-C11 172°; C9-N10-C11-C12 -173° | 0.011
4: C2-C3-C4-C5 -171°; C7-C9-N10-C11 164°; C9-N10-C11-C12 -174° | 0.089

**C#CC[C@@H]1COC(=O)[C@@H]1OC(C)=O**

1: C2-C3-C4-C5 -65°; C7-C9-O10-C11 164°; C9-O10-C11-C12 -177° | 0.000
2: C2-C3-C4-C5 -66°; C7-C9-O10-C11 92°; C9-O10-C11-C12 -172° | 0.004
3: C2-C3-C4-C5 -59°; C7-C9-O10-C11 152°; C9-O10-C11-C12 -177° | 0.038
4: C2-C3-C4-C5 55°; C7-C9-O10-C11 165°; C9-O10-C11-C12 -178° | 0.042